## Calculated geometry and vibrations (isolated molecules, Å, at the energy minimum)

### O=C(O)c1ccc(B(O)O)s1, C5H5BO4S

16
O=C(O)c1ccc(B(O)O)s1
H 0.8125 -3.8780 -2.0577
C 0.3747 -2.0652 -2.0451
O 0.2894 -2.0052 -3.2448
S 0.3014 -1.0445 0.5633
O 0.1412 0.4296 3.2599
C 0.1549 -0.9328 -1.1370
O 0.6861 -3.1983 -1.3843
C -0.1930 0.3348 -1.5385
H -0.3301 0.5948 -2.5763
C -0.1003 0.6061 0.7779
O -0.4688 2.5358 2.4346
H -0.6574 3.0393 1.6436
H 0.0847 0.8960 4.0964
B -0.1500 1.2300 2.2029
C -0.3382 1.2081 -0.4428
H -0.6069 2.2497 -0.5522

Harmonic vibrations (cm^-1): 34, 66, 87, 100, 187, 214, 281, 385, 418, 450, 471, 485, 548, 565, 591, 597, 665, 677, 730, 766, 776, 834, 928, 981, 1025, 1046, 1084, 1114, 1194, 1244, 1318, 1372, 1395, 1436, 1509, 1568, 1796, 3192, 3235, 3781, 3862, 3899
Zero-point energy: 67.1 kcal/mol
Entropy at 298.15 K (vibrations below 60 cm^-1 counted as 60): 427.3 J/(mol K)
Rotational constants (GHz): 2.675, 0.521, 0.436

### 2-cyanofuran, N#Cc1ccco1, C5H3NO

10
N#Cc1ccco1
H -0.2721 1.2900 1.5398
O 0.4100 -0.8458 -0.8462
C 0.7391 -0.1697 0.2878
C -1.3114 0.4662 -0.2852
C 2.0191 -0.4121 0.8466
C -0.8412 -0.4434 -1.1758
H -2.2725 0.9460 -0.3100
N 3.0590 -0.5885 1.3252
H -1.2546 -0.8908 -2.0601
C -0.2755 0.6481 0.6778

Harmonic vibrations (cm^-1): 162, 173, 465, 541, 573, 604, 658, 768, 845, 897, 902, 949, 1034, 1104, 1183, 1257, 1268, 1419, 1517, 1613, 2286, 3269, 3279, 3297
Zero-point energy: 43.0 kcal/mol
Entropy at 298.15 K (vibrations below 60 cm^-1 counted as 60): 313.3 J/(mol K)
Rotational constants (GHz): 9.294, 2.037, 1.671

### CC(C)(C)C(=O)CC(=O)C(F)(F)F, C8H11F3O2

24
CC(C)(C)C(=O)CC(=O)C(F)(F)F
O -1.4302 -2.2161 -2.5055
H -0.2364 2.0260 0.1852
H -0.7816 1.2869 1.6955
H 1.9449 -1.2701 1.9344
C 0.0960 1.5314 1.0979
C -1.4692 -1.2170 -1.8441
H 2.7839 1.3186 0.5144
C -2.8439 -0.6495 -1.4250
C 1.3762 -0.3590 2.1158
C 0.0268 -0.7011 0.0604
C -0.2692 -0.4196 -1.4134
H 2.0083 0.3423 2.6602
H 0.5832 -0.7400 -2.0116
H 2.7261 -0.2401 -0.3068
H 1.8563 1.1507 -0.9700
C 2.1408 0.6430 -0.0489
F -3.7347 -1.5999 -1.2282
F -2.7534 0.0908 -0.3153
H 0.7069 2.2397 1.6576
H 0.5223 -0.6183 2.7370
F -3.2858 0.1537 -2.4022
H -0.4292 0.6459 -1.5790
O -0.4648 -1.6730 0.5861
C 0.9266 0.2747 0.8054

Harmonic vibrations (cm^-1): 10, 34, 39, 86, 119, 188, 211, 216, 231, 249, 264, 284, 318, 350, 360, 368, 427, 462, 507, 547, 569, 603, 650, 672, 778, 833, 869, 939, 955, 961, 969, 1032, 1039, 1082, 1098, 1182, 1191, 1246, 1260, 1264, 1284, 1338, 1376, 1402, 1408, 1433, 1453, 1486, 1490, 1492, 1508, 1514, 1526, 1760, 1822, 3034, 3036, 3045, 3069, 3112, 3113, 3116, 3120, 3122, 3128, 3139
Zero-point energy: 115.5 kcal/mol
Entropy at 298.15 K (vibrations below 60 cm^-1 counted as 60): 490.4 J/(mol K)
Rotational constants (GHz): 1.487, 0.468, 0.447